Bond lengths and angles of C#C/C=C\Cc1ccc(C#N)cc1 (calculated, gas phase, atoms numbered as in the SMILES, hydrogens last)

bond,length (Å)
C1#C2,1.208
C2-C3,1.426
C3=C4,1.341
C4-C5,1.498
C5-C6,1.510
C6:C7,1.393
C7:C8,1.389
C8:C9,1.394
C9-C10,1.434
C10#N11,1.158
C9:C12,1.398
C12:C13,1.385
C13:C6,1.397

angle,value (degrees)
C1-C2-C3,178.7
C2-C3-C4,123.8
C3-C4-C5,124.8
C4-C5-C6,111.3
C5-C6-C7,121.3
C5-C6-C13,119.7
C7-C6-C13,119.0
C6-C7-C8,120.9
C7-C8-C9,119.6
C8-C9-C10,120.0
C8-C9-C12,120.1
C10-C9-C12,119.9
C9-C10-N11,179.9
C9-C12-C13,119.7